Electron affinities of radicals, computed (isolated molecules, 298.15 K, machine-learned potential, ±0.5 kcal/mol):

radical                   anion                      electron affinity (kcal/mol)
C=Cc1ncc(C[O])cn1         C=Cc1ncc(C[O-])cn1         59.1
C=Cc1ncc([NH])cn1         C=Cc1ncc([NH-])cn1         51.3
C=Cc1ncc([N]C(C)=O)cn1    C=Cc1ncc([N-]C(C)=O)cn1    72.0
[CH2]C(=O)Nc1cnc(C=C)nc1  C=Cc1ncc(NC([CH2-])=O)cn1  53.0